# Geometry and vibrations, computed (isolated molecules, Å, at the energy minimum)

## C[C@@H]1CC[C@@H]2CO[C@@H]3[C@@H](C[C@@H]3[Si](C)(C)C)[C@H]2N1, C14H27NOSi

Frequencies (harmonic, cm-1): 31, 36, 60, 108, 112, 143, 150, 154, 166, 172, 190, 202, 205, 213, 217, 238, 281, 303, 331, 352, 371, 385, 401, 448, 478, 501, 575, 602, 640, 658, 677, 686, 700, 702, 744, 765, 767, 784, 807, 838, 855, 864, 870, 882, 899, 918, 926, 950, 970, 974, 992, 1013, 1035, 1052, 1059, 1084, 1092, 1125, 1134, 1154, 1170, 1188, 1196, 1202, 1227, 1232, 1246, 1262, 1270, 1278, 1280, 1283, 1290, 1294, 1314, 1334, 1340, 1355, 1357, 1369, 1378, 1384, 1396, 1404, 1412, 1418, 1457, 1462, 1463, 1468, 1472, 1480, 1485, 1494, 1495, 1500, 1502, 1508, 1514, 2969, 2988, 3005, 3017, 3018, 3022, 3022, 3024, 3026, 3037, 3044, 3046, 3056, 3065, 3070, 3072, 3088, 3101, 3103, 3104, 3107, 3116, 3116, 3118, 3127, 3130, 3492
Zero-point energy: 10.681 eV
Entropy at 298.15 K (vibrations below 60 cm^-1 counted as 60): 580.0 J/(mol K)
Rotational constants (GHz): 0.997, 0.222, 0.211

44
C[C@@H]1CC[C@@H]2CO[C@@H]3[C@@H](C[C@@H]3[Si](C)(C)C)[C@H]2N1 C14H27NOSi
H 1.7308 1.2419 2.3792
H -0.8332 1.2407 0.5600
C -1.4898 0.3746 0.6515
C -0.3665 -0.5255 -1.6026
H -2.2267 1.6681 3.8994
H -1.2832 1.3512 5.3526
H -1.6582 -0.8826 -4.7901
H -0.2595 -1.4966 -2.1028
C -1.0799 -0.7792 -0.2934
H -0.0558 -1.4445 -4.3189
N -1.1645 0.3250 -2.4789
O 1.0985 -0.8732 0.8831
C 1.7612 0.1488 -2.6962
H 0.9490 2.0777 -3.1452
H -0.2237 -2.4539 0.9702
C -0.2352 -1.3655 0.8606
C -0.5042 0.6151 -3.7604
C 0.9505 1.0809 -3.5957
C 1.7424 -0.9273 -0.3794
H -1.9465 -1.4201 -0.4604
H -0.0374 -1.9335 4.5945
C 0.6324 -1.1173 4.3177
H 1.8719 -0.8330 -3.1666
H 1.7503 -1.9574 -0.7636
H -1.3436 1.1980 -1.9943
H -1.9412 -1.1312 2.1587
H 0.3772 2.3751 2.3453
H 2.7740 -0.6223 -0.2056
H 1.2458 2.0993 3.8513
H 1.4345 -1.5300 3.7050
H 0.9835 0.9824 -0.8849
C -1.0767 -0.5346 1.8517
H 2.7683 0.5463 -2.5537
H -0.2233 -0.3379 -5.6753
C -0.6158 -0.5868 -4.6895
H -1.0719 1.4305 -4.2136
Si -0.2814 0.2153 3.3811
C 1.0484 -0.0038 -1.3611
C -1.6693 0.8991 4.4376
H 1.4181 1.1749 -4.5780
H -2.3740 0.1167 4.7235
C 0.8779 1.6134 2.9456
H -2.5253 0.7047 0.6058
H 1.0723 -0.7237 5.2355

## C[C@@H]1CC[C@@H]2CO[C@H]3[C@H](C[C@@H]3[Si](C)(C)C)[C@H]2N1, C14H27NOSi

Frequencies (harmonic, cm-1): 20, 45, 56, 82, 106, 145, 155, 158, 164, 169, 171, 199, 210, 215, 236, 261, 278, 290, 324, 376, 386, 396, 432, 444, 473, 489, 527, 578, 635, 660, 675, 681, 699, 701, 740, 757, 768, 800, 810, 845, 863, 864, 876, 892, 901, 921, 944, 951, 967, 978, 997, 1012, 1019, 1048, 1061, 1091, 1106, 1112, 1134, 1148, 1156, 1188, 1205, 1212, 1225, 1236, 1245, 1247, 1264, 1268, 1286, 1287, 1288, 1294, 1311, 1318, 1334, 1358, 1373, 1381, 1390, 1391, 1399, 1405, 1419, 1423, 1458, 1460, 1460, 1470, 1472, 1477, 1484, 1495, 1496, 1502, 1502, 1511, 1515, 2974, 2994, 3008, 3018, 3021, 3024, 3024, 3025, 3037, 3041, 3043, 3047, 3058, 3065, 3069, 3072, 3094, 3106, 3107, 3107, 3108, 3109, 3111, 3115, 3118, 3129, 3491
Zero-point energy: 10.685 eV
Entropy at 298.15 K (vibrations below 60 cm^-1 counted as 60): 582.4 J/(mol K)
Rotational constants (GHz): 0.874, 0.225, 0.207

44
C[C@@H]1CC[C@@H]2CO[C@H]3[C@H](C[C@@H]3[Si](C)(C)C)[C@H]2N1 C14H27NOSi
H -2.8434 -1.4431 -1.7220
C -0.9420 -1.1034 0.4091
C 0.8767 0.5135 1.1154
H -3.9425 0.0642 1.6578
H -1.0683 -0.6857 -0.5969
H -1.4985 1.5214 0.2173
O -0.0699 1.3606 1.7157
H 1.7511 0.5579 1.7657
H -3.9958 -2.7720 -1.7142
H 2.3634 1.9518 -3.2048
C -1.3970 1.1728 1.2543
H 3.4704 0.6349 -2.8192
H 0.4430 0.9793 -0.9685
C -3.2951 -0.4657 0.9561
C -2.7100 -2.7515 0.0184
C -1.8323 -0.2794 1.3378
H 3.1077 4.2623 -0.4835
H 0.7576 -1.6796 1.5924
H 4.0185 1.4218 1.3501
H 4.5246 0.2871 0.0968
C -2.9736 -2.4922 -1.4589
H 4.0487 2.3003 -2.8231
H 1.9238 3.6498 0.6768
H -2.0187 1.8091 1.8826
C 3.2010 1.6622 -2.5684
H 1.4575 3.9157 -1.0004
H 5.0858 1.9554 0.0569
C 1.4637 -0.8599 -0.4045
C 1.3126 0.6942 -0.3688
C 2.2695 3.5757 -0.3555
H -1.0830 -2.9438 1.2266
H 2.4776 -1.1768 -0.1601
Si 2.7561 1.8179 -0.7589
H 1.1355 -1.3756 -1.3047
C -3.6502 -1.9501 0.9286
H -1.6797 -0.6245 2.3682
C 0.5168 -0.9546 0.8109
H -4.6853 -2.0924 0.6104
C 4.2280 1.3201 0.2842
H -3.4689 -0.0196 -0.0282
H -2.2867 -3.0794 -2.0652
H -2.8849 -3.8141 0.1984
N -1.2934 -2.5173 0.3306
H -3.5700 -2.3472 1.9447